Reaction enthalpies from bond strengths (calculated, isolated molecules, 298.15 K, bond dissociation enthalpies in kcal/mol, machine-learned potential, ±0.5 kcal/mol)

COC1(C(N)=O)CCC1 + hydrogen ([H][H]) -> NC(=O)C1(O)CCC1 + methane (C)
Broken: O-C in COC1(C(N)=O)CCC1 79.7, H-H in hydrogen ([H][H]) 104.1
Formed: O-H in NC(=O)C1(O)CCC1 101.3, C-H in methane (C) 104.7
ΔH = 183.8 - 206.0 = -22.2 kcal/mol